Calculated forces (kJ/mol/nm, ±9) and positions (nm), distorted molecules. Atoms in the order of the SMILES, hydrogens last

C=Cc1ccc(-c2ccc([N+](=O)[O-])cc2)s1

Energy above the relaxed shape: 236.5 kJ/mol

C1: force (959, -2781, 897); at (-0.0676, 0.4158, 0.2959)
C2: force (205, -1209, 936); at (-0.0762, 0.4096, 0.1617)
C3: force (-1274, 5672, 2721); at (-0.0551, 0.2843, 0.0766)
C4: force (703, -3145, -903); at (-0.0736, 0.2961, -0.0550)
C5: force (-565, 1124, -3490); at (-0.0484, 0.1640, -0.1076)
C6: force (640, -1552, 2072); at (-0.0185, 0.0700, -0.0180)
C7: force (-1486, 161, -5174); at (0.0144, -0.0716, -0.0388)
C8: force (1239, -987, 4757); at (0.0069, -0.1262, -0.1769)
C9: force (-866, 2830, -1003); at (0.0406, -0.2630, -0.1929)
C10: force (1898, -1880, 3991); at (0.0690, -0.3387, -0.0879)
N11: force (-1444, 3051, 3650); at (0.1111, -0.4873, -0.1103)
O12: force (630, -2025, -1334); at (0.1065, -0.5190, -0.2243)
O13: force (103, 218, -2546); at (0.1302, -0.5510, -0.0030)
C14: force (-544, -4261, -5272); at (0.0784, -0.2862, 0.0489)
C15: force (806, 4621, 6589); at (0.0375, -0.1634, 0.0569)
S16: force (440, -1962, -1186); at (-0.0189, 0.1405, 0.1480)
H17: force (-262, 277, -291); at (-0.0742, 0.5034, 0.3581)
H18: force (-526, 1946, -1279); at (-0.0410, 0.3182, 0.3573)
H19: force (16, 234, -725); at (-0.1040, 0.5010, 0.1138)
H20: force (-140, 768, -191); at (-0.1021, 0.3797, -0.1127)
H21: force (62, 169, 1724); at (-0.0527, 0.1440, -0.2201)
H22: force (-430, 999, -1991); at (-0.0124, -0.0588, -0.2513)
H23: force (-65, -689, -1470); at (0.0466, -0.3028, -0.2886)
H24: force (526, -720, 1651); at (0.0935, -0.3584, 0.1212)
H25: force (-627, -862, -2132); at (0.0498, -0.1176, 0.1670)

C=CCCC(=O)[C@H](O)[Si](C)(C)C

Energy above the relaxed shape: 41.9 kJ/mol

C1: force (-2948, 1398, -779); at (0.3371, 0.0186, -0.1382)
C2: force (2540, -938, 1361); at (0.2121, 0.0730, -0.1628)
C3: force (790, 596, 84); at (0.1161, 0.0254, -0.2658)
C4: force (-1254, -810, 555); at (-0.0065, -0.0356, -0.2073)
C5: force (1002, -708, -660); at (-0.0951, 0.0599, -0.1265)
O6: force (-205, 698, -47); at (-0.0965, 0.1782, -0.1520)
C7: force (3, -993, -648); at (-0.1795, 0.0064, -0.0173)
O8: force (-316, 2194, -466); at (-0.2788, 0.0979, 0.0152)
Si9: force (1224, -163, 770); at (-0.0852, -0.0311, 0.1419)
C10: force (-2082, -221, 962); at (-0.0069, 0.1313, 0.1993)
C11: force (309, 845, 398); at (-0.2119, -0.0938, 0.2641)
C12: force (-289, 1374, -1704); at (0.0516, -0.1645, 0.1236)
H13: force (338, -1009, -761); at (0.3761, -0.0566, -0.2000)
H14: force (358, 467, 762); at (0.4023, 0.0551, -0.0637)
H15: force (-162, 43, -150); at (0.1810, 0.1523, -0.0955)
H16: force (50, -228, -334); at (0.1669, -0.0460, -0.3287)
H17: force (-281, 238, -508); at (0.0899, 0.1123, -0.3237)
H18: force (205, 229, 347); at (-0.0710, -0.0770, -0.2876)
H19: force (-81, 113, -100); at (0.0200, -0.1212, -0.1438)
H20: force (86, 326, 31); at (-0.2243, -0.0891, -0.0520)
H21: force (-403, -1673, 868); at (-0.2529, 0.1840, -0.0329)
H22: force (137, -23, 13); at (0.0406, 0.1181, 0.2962)
H23: force (577, -609, -105); at (-0.0874, 0.2082, 0.2132)
H24: force (1080, 460, -962); at (0.0614, 0.1707, 0.1303)
H25: force (-240, -41, -565); at (-0.1688, -0.1007, 0.3661)
H26: force (-157, -560, -60); at (-0.2507, -0.1892, 0.2341)
H27: force (48, -93, 97); at (-0.2950, -0.0228, 0.2662)
H28: force (-693, -204, 300); at (0.1376, -0.1280, 0.0620)
H29: force (252, -485, 1154); at (0.0925, -0.1862, 0.2184)
H30: force (110, -221, 149); at (0.0102, -0.2527, 0.0753)

CC(C)(C)[C@H]1C[C@H]1/C=C/OC(F)(F)F

Energy above the relaxed shape: 38.4 kJ/mol

C1: force (14, 4, 18); at (-0.0508, -0.1809, 0.1026)
C2: force (-24, 4, -16); at (-0.1296, -0.0505, 0.1127)
C3: force (-29, -25, 22); at (-0.2145, -0.0333, -0.0133)
C4: force (1, -10, 8); at (-0.2213, -0.0599, 0.2349)
C5: force (-5, 19, -6); at (-0.0450, 0.0748, 0.1305)
C6: force (34, 29, 32); at (0.0898, 0.0804, 0.1953)
C7: force (2, -1, 3); at (0.0759, 0.1171, 0.0493)
C8: force (30, -48, -44); at (0.1398, 0.0337, -0.0539)
C9: force (69, 87, -498); at (0.1694, 0.0809, -0.1744)
O10: force (520, -687, -783); at (0.2353, -0.0013, -0.2657)
C11: force (-3697, 5219, 4589); at (0.2422, 0.0360, -0.3982)
F12: force (763, -611, -324); at (0.1145, 0.0611, -0.4419)
F13: force (2128, -3025, -2509); at (0.2999, -0.0463, -0.4662)
F14: force (186, -922, -438); at (0.3008, 0.1602, -0.4042)
H15: force (-10, -7, 2); at (-0.1206, -0.2646, 0.1036)
H16: force (7, 5, -6); at (0.0061, -0.1876, 0.0102)
H17: force (-5, -2, -10); at (0.0171, -0.1938, 0.1869)
H18: force (11, 15, 5); at (-0.2820, -0.1181, -0.0262)
H19: force (4, -1, 0); at (-0.2749, 0.0573, -0.0073)
H20: force (13, 6, -20); at (-0.1511, -0.0261, -0.1017)
H21: force (1, -5, -3); at (-0.1627, -0.0707, 0.3264)
H22: force (-6, 1, -3); at (-0.2828, 0.0296, 0.2445)
H23: force (5, 14, 0); at (-0.2877, -0.1460, 0.2265)
H24: force (-2, -9, 0); at (-0.1078, 0.1601, 0.1540)
H25: force (-9, -20, -13); at (0.1109, 0.1587, 0.2666)
H26: force (-2, 0, -5); at (0.1397, -0.0134, 0.2153)
H27: force (-2, -4, 4); at (0.0784, 0.2230, 0.0270)
H28: force (0, -10, 9); at (0.1672, -0.0682, -0.0309)
H29: force (3, -17, -14); at (0.1486, 0.1813, -0.2082)

CP(C)C1C=CCC=C1

Energy above the relaxed shape: 312.8 kJ/mol

C1: force (-6449, -2408, -2178); at (0.1885, 0.0202, -0.0777)
P2: force (348, 2477, 56); at (0.1364, -0.1453, 0.0087)
C3: force (2408, -1340, 2516); at (0.2066, -0.0817, 0.1648)
C4: force (1105, 574, 1324); at (-0.0484, -0.0992, 0.0449)
C5: force (3397, -12516, 3182); at (-0.1207, -0.0987, -0.0784)
C6: force (-4219, 8969, -4081); at (-0.1744, -0.0182, -0.1483)
C7: force (-1986, 2563, -46); at (-0.1808, 0.1233, -0.1013)
C8: force (792, -1864, 1572); at (-0.1315, 0.1404, 0.0359)
C9: force (-4, 2131, 4632); at (-0.0663, 0.0375, 0.0964)
H10: force (1410, 491, 1930); at (0.1233, 0.0080, -0.1802)
H11: force (3890, 186, -763); at (0.2813, 0.0312, -0.1113)
H12: force (160, 290, 567); at (0.1436, 0.1066, -0.0324)
H13: force (-3001, 616, 114); at (0.3293, -0.0961, 0.1580)
H14: force (429, -1171, -837); at (0.1797, 0.0227, 0.2002)
H15: force (370, 948, -1087); at (0.1785, -0.1523, 0.2517)
H16: force (307, 947, -871); at (-0.0828, -0.1795, 0.1180)
H17: force (379, 1612, 419); at (-0.1321, -0.2087, -0.1168)
H18: force (-784, -406, -1512); at (-0.2236, -0.0426, -0.2359)
H19: force (540, 254, -1411); at (-0.1163, 0.1928, -0.1502)
H20: force (1475, -1547, -2); at (-0.2833, 0.1812, -0.1104)
H21: force (-86, -115, -444); at (-0.1427, 0.2324, 0.0933)
H22: force (-479, -691, -3082); at (-0.0382, 0.0603, 0.2148)

CC(C)(C)CC(=C=O)C=O

Energy above the relaxed shape: 1057.3 kJ/mol

C1: force (-4953, 4581, -2862); at (-0.0546, -0.1328, 0.1032)
C2: force (6065, 1066, 1451); at (-0.0358, 0.0168, 0.0627)
C3: force (-8982, -13219, -450); at (0.0129, 0.1082, 0.2040)
C4: force (-6856, -7367, 330); at (-0.1327, 0.0966, -0.0022)
C5: force (-3806, 5966, 5386); at (0.1099, 0.0319, -0.0363)
C6: force (-3188, 1798, -9519); at (0.0957, -0.0489, -0.1440)
C7: force (7480, -8420, 14089); at (0.0331, 0.0114, -0.2685)
O8: force (-6684, 8504, -11119); at (-0.0119, 0.0728, -0.3396)
C9: force (6513, 8046, 21306); at (0.1473, -0.1681, -0.1850)
O10: force (982, -2779, -1682); at (0.2115, -0.2084, -0.0835)
H11: force (4781, -2017, 2831); at (0.0359, -0.1610, 0.1215)
H12: force (-771, -283, -803); at (-0.0768, -0.1916, 0.0170)
H13: force (361, -1344, 1045); at (-0.1431, -0.1167, 0.1637)
H14: force (3489, 108, -62); at (-0.1045, 0.0954, 0.2509)
H15: force (1442, 12845, -2889); at (0.0152, 0.1936, 0.1854)
H16: force (3155, -1778, 2356); at (0.0856, 0.0478, 0.2320)
H17: force (946, 5653, -506); at (-0.1218, 0.1922, -0.0035)
H18: force (462, 1132, 426); at (-0.1680, 0.0438, -0.0960)
H19: force (2081, 861, -1556); at (-0.2363, 0.0753, 0.0667)
H20: force (662, -3565, -1199); at (0.1036, 0.1611, -0.0320)
H21: force (1810, -730, 670); at (0.1810, 0.0075, 0.0347)
H22: force (-4988, -9061, -17243); at (0.1226, -0.2017, -0.2558)

C=CC[C@](N)(O)CC=O

Energy above the relaxed shape: 19.0 kJ/mol

C1: force (-1740, 126, 399); at (0.2291, -0.1218, 0.0641)
C2: force (1085, 248, 107); at (0.1569, -0.0095, 0.0823)
C3: force (575, -773, -728); at (0.0115, -0.0066, 0.1182)
C4: force (-318, 1674, 82); at (-0.0713, 0.0680, 0.0146)
N5: force (1130, -1324, 910); at (-0.0381, 0.2106, 0.0173)
O6: force (358, 509, -128); at (-0.2090, 0.0573, 0.0494)
C7: force (-1865, -1067, -167); at (-0.0483, 0.0215, -0.1278)
C8: force (135, 166, 125); at (-0.0907, -0.1228, -0.1537)
O9: force (95, 274, -51); at (-0.1557, -0.1919, -0.0780)
H10: force (891, -36, -178); at (0.3313, -0.1177, 0.0387)
H11: force (342, 489, -156); at (0.1810, -0.2202, 0.0768)
H12: force (-535, -846, -55); at (0.2087, 0.0892, 0.0746)
H13: force (16, 392, -53); at (-0.0247, -0.1103, 0.1271)
H14: force (-208, 369, 564); at (-0.0017, 0.0410, 0.2132)
H15: force (-90, 129, -51); at (-0.0511, 0.2439, 0.1119)
H16: force (-793, 514, -641); at (-0.0975, 0.2612, -0.0429)
H17: force (-683, -1130, 14); at (-0.2252, -0.0352, 0.0395)
H18: force (1427, 223, -310); at (0.0517, 0.0307, -0.1580)
H19: force (172, -27, 313); at (-0.1092, 0.0808, -0.1985)
H20: force (4, 89, 3); at (-0.0584, -0.1652, -0.2504)

C[S@](=O)COC(=S)CC(=O)O

Energy above the relaxed shape: 94.2 kJ/mol

C1: force (714, -843, 4658); at (0.1756, 0.0069, -0.1784)
S2: force (-1215, -471, -1297); at (0.1266, 0.1708, -0.1205)
O3: force (742, 503, 175); at (0.2436, 0.2571, -0.1382)
C4: force (2114, -1136, 1682); at (0.1205, 0.1383, 0.0542)
O5: force (1059, 538, -273); at (0.0322, 0.0306, 0.0941)
C6: force (-1182, -1538, 115); at (-0.0956, 0.0603, 0.1122)
S7: force (-450, 761, 28); at (-0.1643, 0.2036, 0.0940)
C8: force (6237, -794, -3124); at (-0.1741, -0.0700, 0.1441)
C9: force (-3093, 538, 4656); at (-0.1706, -0.1644, 0.0158)
O10: force (1648, 171, -2938); at (-0.1211, -0.1437, -0.0865)
O11: force (1195, -78, -1828); at (-0.2530, -0.2712, 0.0464)
H12: force (-1353, 239, -1112); at (0.2760, -0.0135, -0.1249)
H13: force (371, 160, -2837); at (0.1820, 0.0101, -0.2795)
H14: force (352, 639, -255); at (0.1024, -0.0703, -0.1454)
H15: force (-89, -260, -162); at (0.0959, 0.2325, 0.1043)
H16: force (-1970, 452, -517); at (0.2290, 0.1062, 0.0854)
H17: force (-223, 113, 512); at (-0.1139, -0.1287, 0.2131)
H18: force (-4468, 756, 1475); at (-0.2662, -0.0545, 0.1726)
H19: force (-389, 250, 1044); at (-0.2469, -0.3242, -0.0374)

C/C(=C/N(C)C)[C@H]1CO1

Energy above the relaxed shape: 126.5 kJ/mol

C1: force (94, -1079, -1134); at (-0.0762, 0.2083, 0.1081)
C2: force (-561, -689, 591); at (-0.0276, 0.0886, 0.0240)
C3: force (5443, 4930, -2001); at (-0.0912, -0.0355, 0.0318)
N4: force (-3032, -2057, -1003); at (-0.0335, -0.1378, -0.0390)
C5: force (-614, -1813, -254); at (-0.1423, -0.2359, -0.0607)
C6: force (-595, -791, 1012); at (0.0784, -0.2005, 0.0207)
C7: force (246, 3059, 2857); at (0.0925, 0.1057, -0.0632)
C8: force (786, 1503, 1469); at (0.1542, 0.2387, -0.0785)
O9: force (-2002, -378, -1266); at (0.2265, 0.1462, 0.0083)
H10: force (-346, 431, 152); at (-0.1565, 0.1675, 0.1683)
H11: force (-29, -453, 402); at (-0.1084, 0.2922, 0.0436)
H12: force (324, 122, 207); at (0.0014, 0.2433, 0.1740)
H13: force (-3573, -818, 2140); at (-0.1746, -0.0401, 0.0847)
H14: force (26, 632, -2); at (-0.1057, -0.3226, -0.1195)
H15: force (419, 1200, -881); at (-0.1785, -0.2906, 0.0348)
H16: force (1293, -77, 824); at (-0.2332, -0.1965, -0.1166)
H17: force (1647, 1526, 378); at (0.1528, -0.1311, 0.0360)
H18: force (-238, -70, 326); at (0.0570, -0.2481, 0.1163)
H19: force (502, -1101, -1085); at (0.1158, -0.2751, -0.0423)
H20: force (482, -1904, -1771); at (0.1053, 0.0419, -0.1412)
H21: force (-629, -234, 362); at (0.2133, 0.2649, -0.1682)
H22: force (360, -1939, -1323); at (0.1183, 0.3333, -0.0186)